**Proton affinities, calculated (gas phase, 298.15 K, from a machine-learned potential, ±0.6 kcal/mol)**

CC#Cc1cccc(OP(=O)(O)O)c1:

ion formed: atom, proton affinity (kcal/mol)
CC#Cc1cccc(OP(O)(O)=[OH+])c1: O, 205.3
CC#Cc1cccc([OH+]P(=O)(O)O)c1: O, 177.5
CC#Cc1cccc(OP(=O)(O)[OH2+])c1: O, 171.6

CC(=O)Nc1cccc(OP(=O)(O)O)c1:

CC(=O)Nc1cccc(OP(O)(O)=[OH+])c1: O, 217.2
CC(=[OH+])Nc1cccc(OP(=O)(O)O)c1: O, 214.0
CC(=O)Nc1cccc([OH+]P(=O)(O)O)c1: O, 186.2

CC(=O)Oc1cccc(OP(=O)(O)O)c1:

CC(=O)Oc1cccc(OP(O)(O)=[OH+])c1: O, 211.0
CC(=[OH+])Oc1cccc(OP(=O)(O)O)c1: O, 207.9
CC(=O)[OH+]c1cccc(OP(=O)(O)O)c1: O, 181.7
CC(=O)Oc1cccc([OH+]P(=O)(O)O)c1: O, 181.3

CC(=O)c1cccc(OP(=O)(O)O)c1:

CC(=[OH+])c1cccc(OP(=O)(O)O)c1: O, 204.9
CC(=O)c1cccc(OP(O)(O)=[OH+])c1: O, 203.5
CC(=O)c1cccc([OH+]P(=O)(O)O)c1: O, 172.5
CC(=O)c1cccc(OP(=O)(O)[OH2+])c1: O, 170.0

CCc1cccc(OP(=O)(O)O)c1:

CCc1cccc(OP(O)(O)=[OH+])c1: O, 205.7
CCc1cccc([OH+]P(=O)(O)O)c1: O, 178.3
CCc1cccc(OP(=O)(O)[OH2+])c1: O, 174.1

CN(C)c1cccc(OP(=O)(O)O)c1:

C[NH+](C)c1cccc(OP(=O)(O)O)c1: N, 225.5
CN(C)c1cccc(OP(O)(O)=[OH+])c1: O, 209.4
CN(C)c1cccc([OH+]P(=O)(O)O)c1: O, 182.5
CN(C)c1cccc(OP(=O)(O)[OH2+])c1: O, 180.8